# Geometry (computed, isolated molecules, Å, at the energy minimum)

42
C12H18F3N3O4S2
H 0.6402 -4.6458 -0.4671
H -1.3371 0.0538 0.6174
O 0.1592 3.2973 0.1777
H 1.5111 1.4596 -1.7319
S -1.0730 1.2976 -2.4504
H -2.9002 -0.0525 -1.8341
C 0.3814 -0.9869 0.0876
O -0.9249 2.6704 -2.8482
F 0.4988 -1.3362 3.8113
H 1.1799 -0.9554 -1.8994
C -0.5909 2.3796 0.0277
S 1.3033 -3.6388 0.1146
C 0.8753 -0.7855 1.5562
H -1.4269 -3.8382 -0.8279
O -0.5195 0.2549 -3.2693
H 3.4980 -0.1046 -1.2421
H -3.2515 3.2874 1.5864
C 0.0179 -2.4465 -0.1755
H 0.0647 -2.6490 2.3801
N -0.7570 -0.1151 -0.1922
C 0.0379 -1.5783 2.5604
F -1.2497 -1.1529 2.5144
C 2.8785 -0.7199 -0.5875
H -3.2136 1.6926 -1.5446
H 3.1287 -1.7620 -0.7782
H 2.4897 -1.1091 2.6804
F 0.6510 0.5632 1.9005
C -1.1864 -2.8046 -0.6255
C 1.4205 -0.4799 -0.9448
H 4.1624 -0.6794 1.1365
H -1.9351 -2.0531 -0.8148
C -0.2775 1.1158 -0.7733
N 2.2258 -1.1434 1.7049
H 3.0487 0.6934 1.0278
H -2.1466 4.3625 0.6776
H -3.2263 1.0407 -3.2127
O -1.8408 2.3164 0.5184
C -2.7909 0.9553 -2.2194
C 3.1529 -0.3812 0.8622
N 1.1289 0.9498 -0.9468
C -2.2257 3.4668 1.2872
H -1.5808 3.5614 2.1562

Structure: C=C(S)[C@]12N[C@](C(=O)OC)(S(C)(=O)=O)N[C@H]1CCN[C@]2(F)C(F)F

21
C5H13NS2
H -0.6580 -2.7544 0.1584
H -2.9215 -3.5957 -0.2671
S -1.3307 0.1620 -0.0590
H 2.7627 2.4850 -1.8044
H -2.7978 -2.0551 -0.7699
H -0.4897 -0.9739 1.8806
H 2.6005 0.3087 -0.4428
C 1.7583 2.7266 -1.4548
H -2.2544 -0.7983 1.8613
H 1.0475 2.3282 -2.1769
H 2.2241 2.5651 0.6410
H 0.5156 2.4189 0.2825
C 1.5108 2.1448 -0.0721
H -1.5484 -3.1695 1.6228
C -1.5372 -2.5006 0.7608
C 1.6445 0.6315 -0.0230
N -2.8046 -2.6444 0.0536
H 1.5903 0.2611 1.0000
S 0.4127 -0.2688 -1.0140
C -1.3836 -1.0818 1.2680
H 1.6588 3.8106 -1.4450

Structure: CCCSSCCN

19
C6H8N2O2S
C -0.6145 -1.6777 -0.2063
C 0.9555 2.1240 0.0191
C -1.0610 0.7414 0.5603
H 1.1859 3.0459 -0.5018
N -0.3847 1.6821 -0.3368
S 0.7832 -0.9690 1.8084
H -1.3229 -1.6549 -1.0201
C -0.4138 -0.6085 0.6256
H 1.7285 -3.2090 1.6540
H -1.0631 1.2213 1.5370
C 1.0164 -2.5466 1.1924
H 1.7108 1.3745 -0.2201
O 0.2935 1.8658 -2.4407
H -2.0883 0.6483 0.2264
H 0.9503 2.3044 1.0907
C 0.2070 -2.7902 0.1193
H 0.1952 -3.7278 -0.4139
O -1.5333 0.7686 -2.0117
N -0.5447 1.4074 -1.6818

Structure: CN(Cc1cccs1)[N+](=O)[O-]

17
C4H6BF2NO3
H 1.5224 0.5593 -0.7928
F 0.5773 -1.7314 -1.6380
O 0.1579 0.1544 2.3319
C 0.6847 0.7908 -0.1361
H 0.5194 1.8677 -0.2194
F -1.5277 -2.0010 -1.1132
O 2.3822 0.5472 1.6996
H -0.0811 -1.8222 0.2432
N -1.1887 0.9945 -3.0636
H -0.7405 0.1839 1.9875
C -0.9044 0.5901 -2.0189
O -1.6349 0.3628 0.2255
C -0.5640 0.0974 -0.6662
C -0.3640 -1.4184 -0.7285
B 1.0670 0.4720 1.3732
H 2.5286 0.3994 2.6367
H -2.4345 -0.0466 -0.1209

Structure: N#C[C@](O)(CB(O)O)C(F)F

29
C12H14N2O
C -1.1387 -1.2789 1.4203
H 4.0496 -1.4876 -2.3456
H -2.9612 -1.2303 3.8711
H -0.8260 1.1122 -1.4929
N 2.8229 -0.2989 -1.1642
C 1.4366 1.1982 0.0969
H 0.1759 2.4664 -2.0804
H 3.0295 -0.3855 -3.2818
O 1.0324 0.5760 -2.2602
H 2.3051 1.1251 0.7487
C -2.0325 -0.4524 2.0993
C -3.2142 -1.0231 2.8307
H -2.4735 1.5846 2.6073
H -4.0509 -0.3268 2.8274
C 3.0648 -1.0312 -2.4027
C -1.7866 0.9201 2.0987
C 0.2181 0.6150 0.7802
C -0.1113 1.4297 -2.2483
C -0.6787 1.4471 1.4465
N 1.2913 -2.9452 -2.6986
H -1.3156 -2.3461 1.3930
H -0.5503 1.3333 -3.2348
H -0.5126 2.5174 1.4516
C 2.0751 -2.1026 -2.5879
H 1.2665 2.2550 -0.1125
C -0.0259 -0.7568 0.7706
C 1.8035 0.4641 -1.1579
H -3.5427 -1.9569 2.3783
H 0.6493 -1.4218 0.2473

Structure: CO/C(Cc1ccc(C)cc1)=N\CC#N

52
C18H30N2O2
C 3.1987 1.4261 -0.6966
H -2.6342 -0.4829 -0.8935
C 1.5837 -0.8879 0.6252
H -1.4178 -3.2619 -0.1314
N -1.0698 3.2711 0.2078
C 0.0961 -1.3041 -1.3118
H 1.7306 2.9780 -0.5418
C -1.8887 0.1442 -0.4025
H -3.6629 2.3232 0.2022
C -0.0489 0.7067 1.8762
H -5.7994 1.5880 1.1034
H -1.3778 -4.3294 -1.5251
H 2.0405 2.1696 0.9861
C -1.3422 2.9068 1.4923
H 3.9172 2.2382 -0.8242
H -0.6014 -3.6304 -3.6001
C -4.9019 1.0066 1.2566
C -1.4251 1.4126 1.8043
H -4.9937 0.0909 1.8273
H 0.1644 -0.5633 -2.1098
C 1.9354 2.0073 -0.0892
H -0.1559 -0.1481 2.5490
H 0.1488 -2.0411 -3.7883
H -0.8886 -1.4391 0.5813
C -3.7267 1.3998 0.7682
C -2.4510 0.6326 0.9406
H -1.8203 1.4237 2.8197
C -0.8235 -3.5579 -0.9927
C 3.8531 0.2894 0.1041
H 2.9346 1.0896 -1.7005
H 1.7527 -2.6293 -0.6839
N -0.6188 -2.4367 -1.8897
H 0.1125 -4.0103 -0.6314
H -1.6844 0.9784 -1.0756
H 2.2770 -1.1371 -1.4323
H 1.2245 -1.6136 1.3618
C -0.6312 -0.6546 -0.1382
C 2.9530 -0.4208 1.1160
C 0.0246 -2.8851 -3.1110
C 1.5342 -1.5636 -0.7602
H 4.2617 -0.4447 -0.5911
H -0.9096 4.2539 0.0683
H 3.5008 -1.2899 1.4872
H -2.6887 -0.2680 1.5187
H 1.0139 -3.3350 -2.9359
O 0.7865 1.2128 -0.3735
H -0.5628 2.6154 -0.3673
C 0.4608 0.1599 0.5483
O -1.5670 3.7318 2.3610
H 4.7080 0.6835 0.6559
H 0.6759 1.3734 2.3481
H 2.8029 0.2214 1.9884

Structure: C=C[C@H]1C[C@H]2[C@H](N(C)C)C[C@H]3CCCCO[C@]32C[C@H]1C(N)=O